Computed enthalpies of homolysis (isolated molecules, 298.15 K, machine-learned potential, ±0.5 kcal/mol)

CC(O)(O)c1ccc(N)cc1:

| bond | radicals formed | enthalpy of homolysis (kcal/mol) |
| --- | --- | --- |
| C-H | CC(O)(O)c1[c]cc(N)cc1 + hydrogen atom, [H] | 113.4 |
| C-H | CC(O)(O)c1c[c]c(N)cc1 + hydrogen atom, [H] | 113.1 |
| O-H | CC([O])(O)c1ccc(N)cc1 + hydrogen atom, [H] | 106.4 |
| C-N | CC(O)(O)c1cc[c]cc1 + amino radical, [NH2] | 104.3 |
| C-H | [CH2]C(O)(O)c1ccc(N)cc1 + hydrogen atom, [H] | 103.1 |
| C-C | C[C](O)O + Nc1cc[c]cc1 | 101.6 |
| N-H | CC(O)(O)c1ccc([NH])cc1 + hydrogen atom, [H] | 90.8 |
| C-O | C[C](O)c1ccc(N)cc1 + hydroxyl radical, [OH] | 89.8 |
| C-C | methyl radical, [CH3] + Nc1ccc([C](O)O)cc1 | 80.7 |

CC(O)(O)c1ccccc1:

| bond | radicals formed | enthalpy of homolysis (kcal/mol) |
| --- | --- | --- |
| C-H | CC(O)(O)c1[c]cccc1 + hydrogen atom, [H] | 113.1 |
| C-H | CC(O)(O)c1cc[c]cc1 + hydrogen atom, [H] | 112.8 |
| C-H | CC(O)(O)c1c[c]ccc1 + hydrogen atom, [H] | 112.5 |
| O-H | CC([O])(O)c1ccccc1 + hydrogen atom, [H] | 107.2 |
| C-H | [CH2]C(O)(O)c1ccccc1 + hydrogen atom, [H] | 103.2 |
| C-C | C[C](O)O + phenyl radical, [c]1ccccc1 | 100.3 |
| C-O | C[C](O)c1ccccc1 + hydroxyl radical, [OH] | 89.2 |
| C-C | methyl radical, [CH3] + O[C](O)c1ccccc1 | 79.4 |

CC(O)(O)c1ccco1:

| bond | radicals formed | enthalpy of homolysis (kcal/mol) |
| --- | --- | --- |
| C-H | CC(O)(O)c1[c]cco1 + hydrogen atom, [H] | 120.8 |
| C-H | CC(O)(O)c1cc[c]o1 + hydrogen atom, [H] | 119.9 |
| C-H | CC(O)(O)c1c[c]co1 + hydrogen atom, [H] | 119.9 |
| C-C | C[C](O)O + [c]1ccco1 | 107.8 |
| O-H | CC([O])(O)c1ccco1 + hydrogen atom, [H] | 107.3 |
| C-H | [CH2]C(O)(O)c1ccco1 + hydrogen atom, [H] | 103.7 |
| C-O | C[C](O)c1ccco1 + hydroxyl radical, [OH] | 83.9 |
| C-C | methyl radical, [CH3] + O[C](O)c1ccco1 | 78.1 |

CC(O)(O)c1cccs1:

| bond | radicals formed | enthalpy of homolysis (kcal/mol) |
| --- | --- | --- |
| C-H | CC(O)(O)c1cc[c]s1 + hydrogen atom, [H] | 117.4 |
| C-H | CC(O)(O)c1[c]ccs1 + hydrogen atom, [H] | 116.0 |
| C-H | CC(O)(O)c1c[c]cs1 + hydrogen atom, [H] | 115.4 |
| O-H | CC([O])(O)c1cccs1 + hydrogen atom, [H] | 107.2 |
| C-C | C[C](O)O + [c]1cccs1 | 105.1 |
| C-H | [CH2]C(O)(O)c1cccs1 + hydrogen atom, [H] | 103.1 |
| C-O | C[C](O)c1cccs1 + hydroxyl radical, [OH] | 86.1 |
| C-C | methyl radical, [CH3] + O[C](O)c1cccs1 | 78.3 |

CCC(O)(O)CCC(=O)O:

| bond | radicals formed | enthalpy of homolysis (kcal/mol) |
| --- | --- | --- |
| O-H | CCC(O)(O)CCC([O])=O + hydrogen atom, [H] | 111.3 |
| C-O | CCC(O)(O)CC[C]=O + hydroxyl radical, [OH] | 111.0 |
| O-H | CCC([O])(O)CCC(=O)O + hydrogen atom, [H] | 108.4 |
| C-H | [CH2]CC(O)(O)CCC(=O)O + hydrogen atom, [H] | 100.8 |
| C-H | C[CH]C(O)(O)CCC(=O)O + hydrogen atom, [H] | 99.9 |
| C-O | CC[C](O)CCC(=O)O + hydroxyl radical, [OH] | 99.7 |
| C-H | CCC(O)(O)[CH]CC(=O)O + hydrogen atom, [H] | 99.4 |
| C-C | [CH2]CC(O)(O)CC + O=[C]O | 94.5 |
| C-H | CCC(O)(O)C[CH]C(=O)O + hydrogen atom, [H] | 94.1 |
| C-C | methyl radical, [CH3] + [CH2]C(O)(O)CCC(=O)O | 91.1 |
| C-C | CC[C](O)O + [CH2]CC(=O)O | 90.7 |
| C-C | [CH2]C(O)(O)CC + [CH2]C(=O)O | 89.5 |
| C-C | ethyl radical, [CH2]C + O=C(O)CC[C](O)O | 86.7 |

CCC(O)O:

| bond | radicals formed | enthalpy of homolysis (kcal/mol) |
| --- | --- | --- |
| O-H | CCC([O])O + hydrogen atom, [H] | 105.5 |
| C-H | [CH2]CC(O)O + hydrogen atom, [H] | 101.2 |
| C-O | CC[CH]O + hydroxyl radical, [OH] | 100.4 |
| C-H | C[CH]C(O)O + hydrogen atom, [H] | 100.0 |
| C-H | CC[C](O)O + hydrogen atom, [H] | 96.1 |
| C-C | methyl radical, [CH3] + [CH2]C(O)O | 91.1 |
| C-C | ethyl radical, [CH2]C + O[CH]O | 90.9 |

CN(C)C(C)(O)O:

| bond | radicals formed | enthalpy of homolysis (kcal/mol) |
| --- | --- | --- |
| O-H | CN(C)C(C)([O])O + hydrogen atom, [H] | 106.1 |
| C-H | [CH2]C(O)(O)N(C)C + hydrogen atom, [H] | 102.8 |
| C-O | C[C](O)N(C)C + hydroxyl radical, [OH] | 100.0 |
| C-H | [CH2]N(C)C(C)(O)O + hydrogen atom, [H] | 92.8 |
| C-C | CN(C)[C](O)O + methyl radical, [CH3] | 87.3 |
| C-N | C[N]C + C[C](O)O | 82.2 |
| C-N | methyl radical, [CH3] + C[N]C(C)(O)O | 79.4 |

CN(C)C(O)(O)CC1CO1:

| bond | radicals formed | enthalpy of homolysis (kcal/mol) |
| --- | --- | --- |
| O-H | CN(C)C([O])(O)CC1CO1 + hydrogen atom, [H] | 105.9 |
| C-H | CN(C)C(O)(O)CC1[CH]O1 + hydrogen atom, [H] | 104.5 |
| C-H | CN(C)C(O)(O)C[C]1CO1 + hydrogen atom, [H] | 102.0 |
| C-O | CN(C)[C](O)CC1CO1 + hydroxyl radical, [OH] | 99.7 |
| C-C | [CH2]C(O)(O)N(C)C + [CH]1CO1 | 99.2 |
| C-H | CN(C)C(O)(O)[CH]C1CO1 + hydrogen atom, [H] | 98.8 |
| C-H | [CH2]N(C)C(O)(O)CC1CO1 + hydrogen atom, [H] | 92.1 |
| C-C | CN(C)[C](O)O + [CH2]C1CO1 | 86.6 |
| C-N | methyl radical, [CH3] + C[N]C(O)(O)CC1CO1 | 80.8 |
| C-N | C[N]C + O[C](O)CC1CO1 | 80.8 |